Computed conformers (gas phase, atoms numbered as in the SMILES, hydrogens last, ±0.1 kcal/mol)

CP(C)[C@H]1C(=O)OC[C@H]1C=O

conformer	shape	relative energy (kcal/mol)
1	C1-P2-C4-C5 62°; C8-C9-C10-O11 1°	0.00
2	C1-P2-C4-C5 66°; C8-C9-C10-O11 -125°	1.59
3	C1-P2-C4-C5 75°; C8-C9-C10-O11 -129°	1.60
4	C1-P2-C4-C5 172°; C8-C9-C10-O11 -5°	2.38
5	C1-P2-C4-C5 -165°; C8-C9-C10-O11 -130°	4.55

CSC/C=C\c1cccc(Br)c1

conformer	shape	relative energy (kcal/mol)
1	C1-S2-C3-C4 -68°; S2-C3-C4-C5 111°; C4-C5-C6-C7 -131°	0.00
2	C1-S2-C3-C4 67°; S2-C3-C4-C5 -110°; C4-C5-C6-C7 -51°	0.04
3	C1-S2-C3-C4 -179°; S2-C3-C4-C5 -101°; C4-C5-C6-C7 -144°	0.11
4	C1-S2-C3-C4 -175°; S2-C3-C4-C5 -103°; C4-C5-C6-C7 39°	0.35